Calculated bond lengths and angles of N#CC/C(=N\O)C(F)F (isolated molecules, atoms numbered as in the SMILES, hydrogens last):

bond	length (Å)
N1#C2	1.155
C2-C3	1.464
C3-C4	1.505
C4=N5	1.275
N5-O6	1.383
C4-C7	1.493
C7-F8	1.360
C7-F9	1.356

angle	value (degrees)
N1-C2-C3	179.6
C2-C3-C4	111.8
C3-C4-N5	125.4
C3-C4-C7	119.4
N5-C4-C7	115.2
C4-N5-O6	111.3
C4-C7-F8	109.3
C4-C7-F9	109.5
F8-C7-F9	106.6